Bond lengths and angles, computed (gas phase, atoms numbered as in the SMILES, hydrogens last):

**CC(=O)NC/C=C\c1cccc(CN)c1**

bond	length (Å)
C1-C2	1.506
C2=O3	1.225
C2-N4	1.354
N4-C5	1.450
C5-C6	1.508
C6=C7	1.340
C7-C8	1.475
C8:C9	1.396
C9:C10	1.391
C10:C11	1.389
C11:C12	1.395
C12-C13	1.506
C13-N14	1.465
C12:C15	1.390
C15:C8	1.397

angle	value (degrees)
C1-C2-O3	121.8
C1-C2-N4	115.7
O3-C2-N4	122.5
C2-N4-C5	122.7
N4-C5-C6	112.5
C5-C6-C7	127.2
C6-C7-C8	126.9
C7-C8-C9	120.1
C7-C8-C15	121.2
C9-C8-C15	118.7
C8-C9-C10	120.3
C9-C10-C11	120.2
C10-C11-C12	120.4
C11-C12-C13	120.6

**C=C(/C=C/CO)c1ccco1**

bond	length (Å)
C1=C2	1.346
C2-C3	1.466
C3=C4	1.339
C4-C5	1.494
C5-O6	1.424
C2-C7	1.460
C7:C8	1.364
C8:C9	1.429
C9:C10	1.354
C10:O11	1.357
O11:C7	1.366

angle	value (degrees)
C1-C2-C3	119.4
C1-C2-C7	120.3
C3-C2-C7	120.3
C2-C3-C4	127.3
C3-C4-C5	122.6
C4-C5-O6	111.8
C2-C7-C8	133.9
C2-C7-O11	116.4
C8-C7-O11	109.5
C7-C8-C9	106.6
C8-C9-C10	106.0
C9-C10-O11	110.7
C10-O11-C7	107.2

**C[C@H](CP(C)C)[C@@]12CCN[C@@H]1OCC2**

bond	length (Å)
C1-C2	1.525
C2-C3	1.535
C3-P4	1.845
P4-C5	1.839
P4-C6	1.837
C2-C7	1.537
C7-C8	1.549
C8-C9	1.529
C9-N10	1.462
N10-C11	1.437
C11-O12	1.436
O12-C13	1.424
C13-C14	1.516
C11-C7	1.549
C14-C7	1.534

angle	value (degrees)
C1-C2-C3	110.3
C1-C2-C7	111.6
C3-C2-C7	113.2
C2-C3-P4	112.1
C3-P4-C5	99.0
C3-P4-C6	98.6
C5-P4-C6	98.6
C2-C7-C8	113.4
C2-C7-C11	112.7
C2-C7-C14	111.5
C8-C7-C11	103.3
C8-C7-C14	112.6
C11-C7-C14	102.5
C7-C8-C9	105.5

**CNc1ccc(O)c2nncc(F)c12**

bond	length (Å)
C1-N2	1.444
N2-C3	1.385
C3:C4	1.382
C4:C5	1.413
C5:C6	1.366
C6-O7	1.350
C6:C8	1.422
C8:N9	1.355
N9:N10	1.302
N10:C11	1.350
C11:C12	1.370
C12-F13	1.341
C12:C14	1.397
C14:C3	1.431
C14:C8	1.422

angle	value (degrees)
C1-N2-C3	119.5
N2-C3-C4	122.2
N2-C3-C14	120.7
C4-C3-C14	117.0
C3-C4-C5	122.9
C4-C5-C6	120.8
C5-C6-O7	122.1
C5-C6-C8	118.7
O7-C6-C8	119.3
C6-C8-N9	115.1
C6-C8-C14	120.6
N9-C8-C14	124.3
C8-N9-N10	120.8
N9-N10-C11	118.9

**C1CC[C@]23CCSCC[C@H]2C[C@@H]3C1**

bond	length (Å)
C1-C2	1.524
C2-C3	1.525
C3-C4	1.532
C4-C5	1.521
C5-C6	1.525
C6-S7	1.810
S7-C8	1.809
C8-C9	1.547
C9-C10	1.517
C10-C11	1.549
C11-C12	1.544
C12-C13	1.520
C13-C1	1.525
C10-C4	1.563
C12-C4	1.557

angle	value (degrees)
C2-C1-C13	110.3
C1-C2-C3	109.7
C2-C3-C4	113.0
C3-C4-C5	112.8
C3-C4-C10	110.4
C3-C4-C12	111.5
C5-C4-C10	118.0
C5-C4-C12	114.1
C10-C4-C12	87.7
C4-C5-C6	116.1
C5-C6-S7	114.2
C6-S7-C8	101.5
S7-C8-C9	116.8
C8-C9-C10	114.9

**C1CC[C@]23CCSCC[C@@H]2C[C@H]3C1**

bond	length (Å)
C1-C2	1.544
C2-C3	1.547
C3-C4	1.531
C4-C5	1.531
C5-C6	1.538
C6-S7	1.832
S7-C8	1.827
C8-C9	1.544
C9-C10	1.506
C10-C11	1.559
C11-C12	1.538
C12-C13	1.508
C13-C1	1.542
C10-C4	1.568
C12-C4	1.540

angle	value (degrees)
C2-C1-C13	115.1
C1-C2-C3	116.6
C2-C3-C4	106.7
C3-C4-C5	110.1
C3-C4-C10	129.0
C3-C4-C12	104.7
C5-C4-C10	104.4
C5-C4-C12	121.0
C10-C4-C12	87.4
C4-C5-C6	109.7
C5-C6-S7	120.3
C6-S7-C8	106.0
S7-C8-C9	116.1
C8-C9-C10	106.6